Reaction enthalpies from bond strengths, computed (isolated molecules, 298.15 K, bond dissociation enthalpies in kcal/mol, machine-learned potential, ±0.5 kcal/mol):

OCC1CCCO1 + BrBr → BrC1CCCO1 + OCBr
Broken: C-C in OCC1CCCO1 84.4, Br-Br in BrBr 46.0
Formed: C-Br in BrC1CCCO1 69.6, C-Br in OCBr 68.7
ΔH = 130.4 - 138.3 = -7.9 kcal/mol

C#Cc1cncc(C2CC2)c1 + [H][H] → c1cncc(C2CC2)c1 + C#C
Broken: C-C in C#Cc1cncc(C2CC2)c1 139.7, H-H in [H][H] 104.1
Formed: C-H in c1cncc(C2CC2)c1 112.9, C-H in C#C 133.2
ΔH = 243.8 - 246.1 = -2.3 kcal/mol

O=C(C=CC1CC1)Cc1ccc(F)cc1 + BrBr → O=C(C=CBr)Cc1ccc(F)cc1 + BrC1CC1
Broken: C-C in O=C(C=CC1CC1)Cc1ccc(F)cc1 113.0, Br-Br in BrBr 46.0
Formed: C-Br in O=C(C=CBr)Cc1ccc(F)cc1 80.0, C-Br in BrC1CC1 77.5
ΔH = 159.0 - 157.5 = 1.5 kcal/mol

N#CCCC=[N+]=[N-] + C → CCC=[N+]=[N-] + CC#N
Broken: C-C in N#CCCC=[N+]=[N-] 64.5, C-H in C 104.7
Formed: C-C in CCC=[N+]=[N-] 71.2, C-H in CC#N 96.3
ΔH = 169.2 - 167.5 = 1.7 kcal/mol

N#CC(=O)C=CC(O)C=O + C → CC=CC(O)C=O + N#CC=O
Broken: C-C in N#CC(=O)C=CC(O)C=O 101.2, C-H in C 104.7
Formed: C-C in CC=CC(O)C=O 102.3, C-H in N#CC=O 90.9
ΔH = 205.9 - 193.2 = 12.7 kcal/mol